## Enthalpies of isomers, computed (isolated molecules, 298.15 K, ±1.5 kJ/mol)

### C5H10N2O

isomer	enthalpy above the lowest of these (kJ/mol)
C=C[C@H](N)OC(C)=N	0.0
C=C[C@H](CN)OC=N	52.8
C=C(N)CO/C=C\N	75.6
C=CC/C(CN)=N\O	156.8

### C11H16N2

isomer	enthalpy above the lowest of these (kJ/mol)
CN(C)c1ccc2c(n1)CCCC2	0.0
c1ccc(CC[C@H]2CCNC2)nc1	43.6
c1n[nH]c2c1C[C@H]1CCCCC[C@@H]21	70.1

### C19H36N4S

isomer	enthalpy above the lowest of these (kJ/mol)
CN([C@H]1CCCNC1)[C@]12CNCC[C@H]1CC[C@@H]1CCCCN[C@H]1S2	0.0
CN([C@H]1CCCNC1)[C@]12CNCC[C@@H]1CC[C@H]1CCCCN[C@H]1S2	11.1
CN([C@H]1CCCNC1)[C@]12CNCC[C@@H]1CC[C@H]1CCCCN[C@@H]1S2	16.8
CN([C@H]1CCCNC1)[C@]12CNCC[C@H]1CC[C@H]1CCCCN[C@H]1S2	34.7